**Effects of one substituent, computed (isolated molecules, 298.15 K, from a machine-learned potential, ±0.02 eV)**

Bond dissociation enthalpy

substituent	molecule	product	bond dissociation enthalpy (eV)
dimethylamino	C#CCC(C)(C)N(C)C	C#C[CH]C(C)(C)N(C)C + [H]	3.828
tert-butyl	C#CCC(C)(C)C(C)(C)C	C#C[CH]C(C)(C)C(C)(C)C + [H]	3.830
bromo	C#CCC(C)(C)Br	C#C[CH]C(C)(C)Br + [H]	3.849
vinyl	C#CCC(C)(C)C=C	C#C[CH]C(C)(C)C=C + [H]	3.896
chloro	C#CCC(C)(C)Cl	C#C[CH]C(C)(C)Cl + [H]	3.907
acetoxy	C#CCC(C)(C)OC(C)=O	C#C[CH]C(C)(C)OC(C)=O + [H]	3.909
carboxy	C#CCC(C)(C)C(=O)O	C#C[CH]C(C)(C)C(=O)O + [H]	3.916
acetamido	C#CCC(C)(C)NC(C)=O	C#C[CH]C(C)(C)NC(C)=O + [H]	3.957

substituent	molecule	product	bond dissociation enthalpy (eV)
formyl	O=CCNCCl	[CH2]C=O + [NH]CCl	3.462
carboxy	O=C(O)CNCCl	[CH2]C(=O)O + [NH]CCl	3.578
amino	NCNCCl	[CH2]N + [NH]CCl	3.583
carbamoyl	NC(=O)CNCCl	[CH2]C(N)=O + [NH]CCl	3.634
acetamido	CC(=O)NCNCCl	[CH2]NC(C)=O + [NH]CCl	3.654
chloro	ClCNCCl	[CH2]Cl + [NH]CCl	3.694
methoxy	COCNCCl	[CH2]OC + [NH]CCl	3.767
fluoro	FCNCCl	[CH2]F + [NH]CCl	4.002

Proton affinity

substituent	molecule	product	proton affinity (eV)
H	CP(C)C(C)(O)C#N	CP(C)C(C)([OH2+])C#N	7.777
4-pyridyl	CP(C)C(O)(C#N)Cc1ccncc1	CP(C)C([OH2+])(C#N)Cc1ccncc1	7.852
4-(trifluoromethyl)phenyl	CP(C)C(O)(C#N)Cc1ccc(C(F)(F)F)cc1	CP(C)C([OH2+])(C#N)Cc1ccc(C(F)(F)F)cc1	7.935
cyanomethyl	CP(C)C(O)(C#N)CCC#N	CP(C)C([OH2+])(C#N)CCC#N	7.952
4-chlorophenyl	CP(C)C(O)(C#N)Cc1ccc(Cl)cc1	CP(C)C([OH2+])(C#N)Cc1ccc(Cl)cc1	7.970
dihydroxyboryl	CP(C)C(O)(C#N)CB(O)O	CP(C)C([OH2+])(C#N)CB(O)O	8.435